## Conformers, calculated (isolated molecules, atoms numbered as in the SMILES, hydrogens last, ±0.4 kJ/mol)

### N[C@@H]1CCC(=O)[C@@H](Cl)C1

conformer: shape; energy above the lowest (kJ/mol)
1: H10-N1-C2-C3 -60°; 0.00
2: H10-N1-C2-C3 -61°; 1.28
3: H10-N1-C2-C3 -61°; 1.55
4: H10-N1-C2-C3 -176°; 11.27
5: H10-N1-C2-C3 53°; 11.50

### N[C@@H]1CCC(=O)[C@H](Cl)C1

1: H10-N1-C2-C3 -179°; 0.00
2: H10-N1-C2-C3 64°; 0.35
3: H10-N1-C2-C3 -170°; 3.29
4: H10-N1-C2-C3 -74°; 5.68
5: H10-N1-C2-C3 69°; 13.23

### N[C@@H]1CCC(=O)[C@H](F)C1

1: H10-N1-C2-C3 -180°; 0.00
2: H10-N1-C2-C3 64°; 0.68
3: H10-N1-C2-C3 68°; 1.95
4: H10-N1-C2-C3 -76°; 7.21
5: H10-N1-C2-C3 59°; 12.85

### N[C@@H]1CCC(=O)[C@@H](O)C1

conformer: shape | energy above the lowest (kJ/mol)
1: H10-N1-C2-C3 178°; C5-C7-O8-H18 -4°; hydrogen bond O8-H···O6 2.02 Å | 0.00
2: H10-N1-C2-C3 -174°; C5-C7-O8-H18 -3°; hydrogen bond O8-H···O6 2.03 Å | 8.72
3: H10-N1-C2-C3 -61°; C5-C7-O8-H18 -4°; hydrogen bond O8-H···O6 2.03 Å | 9.21
4: H10-N1-C2-C3 -179°; C5-C7-O8-H18 -70° | 19.15
5: H10-N1-C2-C3 66°; C5-C7-O8-H18 -70° | 20.31